**Tautomeric equilibria (computed, gas phase, 298.15 K, from a machine-learned potential, ±0.03 eV)**

{"tautomer_a": "C=C(O)NCCc1cccc(-c2ccccc2)c1", "tautomer_b": "CC(=O)NCCc1cccc(-c2ccccc2)c1", "delta_h_a_to_b_ev": -1.054, "delta_g_a_to_b_ev": -1.081, "b_at_equilibrium": ">99"}
{"tautomer_a": "CC(O)=NCCc1cccc(-c2ccccc2)c1", "tautomer_b": "CC(=O)NCCc1cccc(-c2ccccc2)c1", "delta_h_a_to_b_ev": -0.625, "delta_g_a_to_b_ev": -0.599, "b_at_equilibrium": ">99"}